Proton affinities of NCNC(=O)C[N+](=O)[O-], calculated (gas phase, 298.15 K, machine-learned potential, ±2 kJ/mol)

ion formed: atom, proton affinity (kJ/mol)
[NH3+]CNC(=O)C[N+](=O)[O-]: N, 892.5
NCNC(=[OH+])C[N+](=O)[O-]: O, 878.4